Enthalpies of isomers, calculated (gas phase, 298.15 K)

C7H11NO2S (±0.2 kcal/mol):

isomer: relative enthalpy (kcal/mol)
- C=C[C@H](S/C=C/OC)C(N)=O: 0.0
- C=C[C@H](S/C=C\OC)C(N)=O: 0.7

C4H8N2O (±0.17 kcal/mol):

- C/N=C/CC(N)=O: 0.0
- C/N=C\CC(N)=O: 5.7

C5H7N3 (±0.4 kcal/mol):

- N#CCC(N)CC#N: 0.0
- c1nc2c([nH]1)CCN2: 7.4
- N#CC/N=C/C=C\N: 14.3
- N#C/C=C\C=N\CN: 21.4
- C#CC[C@H]1CN=NN1: 65.2